Bond dissociation enthalpies (computed, isolated molecules, 298.15 K, some bonds left out, from a machine-learned potential, ±1.9 kJ/mol):

O=Cc1cncnn1:

bond: radicals formed; bond dissociation enthalpy (kJ/mol)
C-C: [CH]=O + [c]1cncnn1; 391
C-H: O=[C]c1cncnn1 + [H]; 393
C-H: O=Cc1[c]ncnn1 + [H]; 449
C-H: O=Cc1cn[c]nn1 + [H]; 464

C=CC(=O)C1CC1:

C-C: C=C[C]=O + [CH]1CC1; 397
C-C: [CH]=C + O=[C]C1CC1; 399
C-H: C=CC(=O)[C]1CC1 + [H]; 439
C-H: C=[C]C(=O)C1CC1 + [H]; 451
C-H: C=CC(=O)C1[CH]C1 + [H]; 458
C-H: [CH]=CC(=O)C1CC1 + [H]; 463

C=Cc1cc(F)no1:

C-H: C=[C]c1cc(F)no1 + [H]; 444
C-H: [CH]=Cc1cc(F)no1 + [H]; 472
C-H: C=Cc1[c]c(F)no1 + [H]; 514
C-C: [CH]=C + Fc1c[c]on1; 523
C-F: C=Cc1c[c]no1 + [F]; 534

OCCc1cnsn1:

C-C: [CH2]O + [CH2]c1cnsn1; 326
C-H: OC[CH]c1cnsn1 + [H]; 377
C-H: O[CH]Cc1cnsn1 + [H]; 396
C-O: [OH] + [CH2]Cc1cnsn1; 404
O-H: [O]CCc1cnsn1 + [H]; 447
C-C: [CH2]CO + [c]1cnsn1; 449
C-H: OCCc1[c]nsn1 + [H]; 473

CS(=O)(=O)CNCF:

C-S: C[S](=O)=O + [CH2]NCF; 276
C-S: [CH3] + O=[S](=O)CNCF; 293
C-N: [CH2]S(C)(=O)=O + [NH]CF; 371
C-H: CS(=O)(=O)[CH]NCF + [H]; 383
C-N: CS(=O)(=O)C[NH] + [CH2]F; 387
C-H: CS(=O)(=O)CN[CH]F + [H]; 416
N-H: CS(=O)(=O)C[N]CF + [H]; 420
C-H: [CH2]S(=O)(=O)CNCF + [H]; 437
C-F: [CH2]NCS(C)(=O)=O + [F]; 465

CCc1ccc(O)o1:

O-H: CCc1ccc([O])o1 + [H]; 272
C-C: [CH3] + [CH2]c1ccc(O)o1; 305
C-H: C[CH]c1ccc(O)o1 + [H]; 349
C-H: [CH2]Cc1ccc(O)o1 + [H]; 427
C-O: CCc1cc[c]o1 + [OH]; 491
C-H: CCc1[c]cc(O)o1 + [H]; 500
C-H: CCc1c[c]c(O)o1 + [H]; 508

C#CC1CCOC1=O:

C-H: C#C[C]1CCOC1=O + [H]; 351
C-H: C#CC1C[CH]OC1=O + [H]; 408
C-H: C#CC1[CH]COC1=O + [H]; 420
C-C: [C]#C + O=C1[CH]CCO1; 489
C-H: [C]#CC1CCOC1=O + [H]; 560